## Bond dissociation enthalpy by substituent (calculated, isolated molecules, 298.15 K, ±0.6 kcal/mol)

{"substituent": "formyl", "molecule": "NC(=O)COC(=O)C(N)C=O", "product": "NC(=O)CO[C]=O + N[CH]C=O", "bond_dissociation_enthalpy_kcal_per_mol": 69.6}
{"substituent": "vinyl", "molecule": "C=CC(N)C(=O)OCC(N)=O", "product": "C=C[CH]N + NC(=O)CO[C]=O", "bond_dissociation_enthalpy_kcal_per_mol": 71.2}
{"substituent": "phenyl", "molecule": "NC(=O)COC(=O)C(N)c1ccccc1", "product": "NC(=O)CO[C]=O + N[CH]c1ccccc1", "bond_dissociation_enthalpy_kcal_per_mol": 76.1}
{"substituent": "dimethylamino", "molecule": "CN(C)C(N)C(=O)OCC(N)=O", "product": "CN(C)[CH]N + NC(=O)CO[C]=O", "bond_dissociation_enthalpy_kcal_per_mol": 85.2}
{"substituent": "methylthio", "molecule": "CSC(N)C(=O)OCC(N)=O", "product": "CS[CH]N + NC(=O)CO[C]=O", "bond_dissociation_enthalpy_kcal_per_mol": 86.3}
{"substituent": "chloro", "molecule": "NC(=O)COC(=O)C(N)Cl", "product": "NC(=O)CO[C]=O + N[CH]Cl", "bond_dissociation_enthalpy_kcal_per_mol": 88.6}
{"substituent": "benzyl", "molecule": "NC(=O)COC(=O)C(N)Cc1ccccc1", "product": "NC(=O)CO[C]=O + N[CH]Cc1ccccc1", "bond_dissociation_enthalpy_kcal_per_mol": 89.1}
{"substituent": "hydroxymethyl", "molecule": "NC(=O)COC(=O)C(N)CO", "product": "NC(=O)CO[C]=O + N[CH]CO", "bond_dissociation_enthalpy_kcal_per_mol": 91.6}

{"substituent": "cyano", "molecule": "N#Cc1cccc(C(=O)CC(F)(F)F)c1", "product": "N#Cc1c[c]ccc1 + O=[C]CC(F)(F)F", "bond_dissociation_enthalpy_kcal_per_mol": 97.1}
{"substituent": "methylsulfonyl", "molecule": "CS(=O)(=O)c1cccc(C(=O)CC(F)(F)F)c1", "product": "CS(=O)(=O)c1c[c]ccc1 + O=[C]CC(F)(F)F", "bond_dissociation_enthalpy_kcal_per_mol": 98.0}
{"substituent": "acetyl", "molecule": "CC(=O)c1cccc(C(=O)CC(F)(F)F)c1", "product": "CC(=O)c1c[c]ccc1 + O=[C]CC(F)(F)F", "bond_dissociation_enthalpy_kcal_per_mol": 98.2}
{"substituent": "ethyl", "molecule": "CCc1cccc(C(=O)CC(F)(F)F)c1", "product": "CCc1c[c]ccc1 + O=[C]CC(F)(F)F", "bond_dissociation_enthalpy_kcal_per_mol": 98.5}
{"substituent": "amino", "molecule": "Nc1cccc(C(=O)CC(F)(F)F)c1", "product": "Nc1c[c]ccc1 + O=[C]CC(F)(F)F", "bond_dissociation_enthalpy_kcal_per_mol": 98.8}
{"substituent": "aminomethyl", "molecule": "NCc1cccc(C(=O)CC(F)(F)F)c1", "product": "NCc1c[c]ccc1 + O=[C]CC(F)(F)F", "bond_dissociation_enthalpy_kcal_per_mol": 98.9}
{"substituent": "methoxy", "molecule": "COc1cccc(C(=O)CC(F)(F)F)c1", "product": "COc1c[c]ccc1 + O=[C]CC(F)(F)F", "bond_dissociation_enthalpy_kcal_per_mol": 98.9}
{"substituent": "acetamido", "molecule": "CC(=O)Nc1cccc(C(=O)CC(F)(F)F)c1", "product": "CC(=O)Nc1c[c]ccc1 + O=[C]CC(F)(F)F", "bond_dissociation_enthalpy_kcal_per_mol": 98.9}

{"substituent": "tert-butyl", "molecule": "CC(=O)CNC(C(=O)O)C(C)(C)C", "product": "CC(=O)CNC([C]=O)C(C)(C)C + [OH]", "bond_dissociation_enthalpy_kcal_per_mol": 108.2}
{"substituent": "H", "molecule": "CC(=O)CNCC(=O)O", "product": "CC(=O)CNC[C]=O + [OH]", "bond_dissociation_enthalpy_kcal_per_mol": 108.6}
{"substituent": "2-hydroxyethyl", "molecule": "CC(=O)CNC(CCO)C(=O)O", "product": "CC(=O)CNC([C]=O)CCO + [OH]", "bond_dissociation_enthalpy_kcal_per_mol": 108.7}
{"substituent": "vinyl", "molecule": "C=CC(NCC(C)=O)C(=O)O", "product": "C=CC([C]=O)NCC(C)=O + [OH]", "bond_dissociation_enthalpy_kcal_per_mol": 109.0}
{"substituent": "phenoxy", "molecule": "CC(=O)CNC(Oc1ccccc1)C(=O)O", "product": "CC(=O)CNC([C]=O)Oc1ccccc1 + [OH]", "bond_dissociation_enthalpy_kcal_per_mol": 109.1}
{"substituent": "methylsulfonyl", "molecule": "CC(=O)CNC(C(=O)O)S(C)(=O)=O", "product": "CC(=O)CNC([C]=O)S(C)(=O)=O + [OH]", "bond_dissociation_enthalpy_kcal_per_mol": 109.5}
{"substituent": "acetoxy", "molecule": "CC(=O)CNC(OC(C)=O)C(=O)O", "product": "CC(=O)CNC([C]=O)OC(C)=O + [OH]", "bond_dissociation_enthalpy_kcal_per_mol": 109.8}